# Computed conformers (gas phase, atoms numbered as in the SMILES, hydrogens last, from a machine-learned potential, ±0.1 kcal/mol)

## NC(=O)[C@H]1C(=O)OC[C@@H]1CCl

conformer: shape | energy above the lowest (kcal/mol)
1: H12-N1-C2-O3 166°; N1-C2-C4-C5 41°; C8-C9-C10-Cl11 -62°; hydrogen bond N1-H···O6 2.05 Å | 0.00
2: H12-N1-C2-O3 167°; N1-C2-C4-C5 38°; C8-C9-C10-Cl11 59°; hydrogen bond N1-H···O6 2.03 Å | 0.65
3: H12-N1-C2-O3 6°; N1-C2-C4-C5 51°; C8-C9-C10-Cl11 67°; hydrogen bond N1-H···O6 2.22 Å | 2.14

## F/C=C/[C@H]1C[C@H]1OC(F)(F)F

1: C2-C3-C4-C5 144°; C5-C6-O7-C8 165°; C6-O7-C8-F9 180° | 0.00
2: C2-C3-C4-C5 29°; C5-C6-O7-C8 165°; C6-O7-C8-F9 62° | 0.61
3: C2-C3-C4-C5 33°; C5-C6-O7-C8 -85°; C6-O7-C8-F9 64° | 0.84
4: C2-C3-C4-C5 -109°; C5-C6-O7-C8 -86°; C6-O7-C8-F9 63° | 1.32

## F/C=C\[C@H]1C[C@@H]1OC(F)(F)F

1: C2-C3-C4-C5 -35°; C5-C6-O7-C8 -156°; C6-O7-C8-F9 63° | 0.00
2: C2-C3-C4-C5 33°; C5-C6-O7-C8 -153°; C6-O7-C8-F9 -56° | 0.07
3: C2-C3-C4-C5 -109°; C5-C6-O7-C8 -155°; C6-O7-C8-F9 64° | 0.35
4: C2-C3-C4-C5 -36°; C5-C6-O7-C8 86°; C6-O7-C8-F9 -64° | 0.36
5: C2-C3-C4-C5 36°; C5-C6-O7-C8 85°; C6-O7-C8-F9 175° | 0.48